Enthalpies of isomers, calculated (isolated molecules, 298.15 K):

**C10H9NO3 (±0.6 kcal/mol)**

isomer: relative enthalpy (kcal/mol)
- C#CN(C(=O)O)c1ccc(OC)cc1: 47.1
- NC(=O)C(=O)C(=O)Cc1ccccc1: 3.1
- N#C[C@@H](O)C(=O)OCc1ccccc1: 13.4
- CC(=O)CC(=O)C(=O)c1ccncc1: 16.7
- CC#CN(Oc1ccccc1)C(=O)O: 77.0
- Cc1ccc(C(=O)C(=O)C(N)=O)cc1: 0.0
- N#Cc1ccc([C@@H](O)C(=O)CO)cc1: 15.4
- N#CCOC(=O)[C@@H](O)c1ccccc1: 13.2

**C12H9NOS (±0.2 kcal/mol)**

- O=Cc1ccccc1/N=C\c1ccsc1: 3.4
- O=Cc1ccccc1/N=C/c1ccsc1: 0.0

**C10H9N5S (±0.7 kcal/mol)**

- C(=N\c1nnsn1)/c1cccc2c1CCN2: 13.7
- c1cc2c(CSc3cnc[nH]3)n[nH]c2cn1: 0.0
- c1cc2nn[nH]c2cc1CCc1csnn1: 22.5

**C12H12N2O4 (±0.3 kcal/mol)**

- CC(=O)N[C@@H](C=O)/C=C\c1ccc([N+](=O)[O-])cc1: 0.7
- CC(=O)N[C@@H](C=O)/C=C/c1ccc([N+](=O)[O-])cc1: 0.0